Isomers (computed, gas phase, 298.15 K)

C9H14O (±0.2 kcal/mol):

isomer,ΔH relative to the lowest isomer listed (kcal/mol)
C/C=C\[C@@H](C=O)C1CCC1,1.3
C/C=C/[C@@H](C=O)C1CCC1,0.0

C11H14O4 (±0.7 kcal/mol):

isomer,ΔH relative to the lowest isomer listed (kcal/mol)
O=C(OCc1ccco1)OCC1CCC1,33.3
CCCOC(=O)OCOc1ccccc1,4.7
O=C(OCCCO)OCc1ccccc1,0.0

C5H12BrO2P (±0.4 kcal/mol):

isomer,ΔH relative to the lowest isomer listed (kcal/mol)
CP(C)[C@@H](O)[C@H](O)CBr,40.9
CP(C)(=O)C[C@@H](O)CBr,0.0

C12H13NO (±0.6 kcal/mol):

isomer,ΔH relative to the lowest isomer listed (kcal/mol)
C=C[C@@H](C#CC)N/C=C\c1ccco1,75.1
COc1cccc2ccc(CN)cc12,0.0